**Calculated heats of reaction (isolated molecules, 298.15 K, ±3 kJ/mol)**

reaction: heat of reaction (kJ/mol)
- Cc1cnn[nH]1 + nitric acid (O[N+](=O)[O-]) = Cc1[nH]nnc1[N+](=O)[O-] + water (O): -107
- Cc1cnn[nH]1 + chlorine (ClCl) = ClCc1cnn[nH]1 + hydrogen chloride (Cl): -106
- CS(=O)CC(Br)C1CC1 = CS(=O)CC=C1CC1 + hydrogen bromide (Br): 114
- CS(=O)CC(Br)C1CC1 + hydrogen ([H][H]) = CCCC(Br)CS(C)=O: -146
- CS(=O)CC(Br)C1CC1 + chlorine (ClCl) = O=S(CCl)CC(Br)C1CC1 + hydrogen chloride (Cl): -104
- CS(=O)CC(Br)C1CC1 + ammonia (N) = CS(=O)CC(N)C1CC1 + hydrogen bromide (Br): 16
- CS(=O)CC(Br)C1CC1 + hydrogen chloride (Cl) = CS(=O)CC(Cl)C1CC1 + hydrogen bromide (Br): 10
- CS(=O)CC(Br)C1CC1 + methane (C) = CC(Br)C1CC1 + dimethyl sulfoxide (CS(C)=O): 13
- CS(=O)CC(Br)C1CC1 + hydrogen ([H][H]) = CC(C)C(Br)CS(C)=O: -152
- CS(=O)CC(Br)C1CC1 = CS(=O)C=CC1CC1 + hydrogen bromide (Br): 71
- Nc1cccc(C(=O)CS)c1 + water (O) = Nc1cccc(C(O)(O)CS)c1: -29
- Nc1cccc(C(=O)CS)c1 + hydroxylamine (NO) = Nc1cccc(C(CS)=NO)c1 + water (O): -44
- Nc1cccc(C(=O)CS)c1 + nitric acid (O[N+](=O)[O-]) = Nc1ccc([N+](=O)[O-])c(C(=O)CS)c1 + water (O): -115
- Nc1cccc(C(=O)CS)c1 + hydrogen cyanide (C#N) = N#CC(O)(CS)c1cccc(N)c1: -46
- Nc1cccc(C(=O)CS)c1 + methane (C) = CCS + Nc1cccc(C=O)c1: 29
- Nc1cccc(C(=O)CS)c1 + methane (C) = CC(=O)c1cccc(N)c1 + methanethiol (CS): 8
- Nc1cccc(C(=O)CS)c1 + nitric acid (O[N+](=O)[O-]) = Nc1cccc(C(=O)CS)c1[N+](=O)[O-] + water (O): -111
- Nc1cccc(C(=O)CS)c1 + methanol (CO) = COC(O)(CS)c1cccc(N)c1: -47